Computed geometry (gas phase, Å, at the energy minimum):

25
C9H12N2O2
O 1.168 -0.750 0.681
C 1.090 3.050 -0.992
C 0.139 -1.210 1.534
N -1.077 -1.505 0.824
H -0.094 -0.499 2.323
H -0.666 1.211 1.256
H 1.097 4.033 -1.437
H -0.372 -3.285 0.047
H 2.809 2.355 -2.081
H -1.181 -1.258 -1.888
C 0.126 2.712 -0.053
C 2.042 0.845 -0.779
H 0.353 -1.617 -1.478
O -2.384 -0.061 2.030
H -3.087 -1.252 0.547
C -1.030 -2.477 -0.268
C -2.245 -0.896 1.160
C 0.102 1.447 0.534
H -2.033 -2.885 -0.379
H -0.627 3.432 0.234
C 2.050 2.107 -1.352
C 1.071 0.520 0.167
H 0.546 -2.125 1.960
H 2.783 0.104 -1.041
N -0.581 -1.997 -1.549
SMILES: NCN(C=O)COc1ccccc1

34
C13H18N2O
C -1.864 -1.838 -2.007
C -0.199 0.020 2.145
H 2.661 -1.162 -2.306
C 2.740 -0.906 -1.239
H 1.049 3.462 0.963
C -0.724 -1.357 -1.080
H -2.603 -2.523 -1.598
N 1.694 -1.371 -0.518
C -0.893 1.167 2.514
H -1.080 -1.309 -0.051
H -0.628 4.418 2.391
H 0.874 -2.225 -2.202
H -2.581 -0.039 -3.185
H -1.460 -2.257 -2.930
C 1.380 1.346 0.934
C -0.453 2.421 2.091
H -0.726 0.905 -1.087
C 0.694 2.495 1.296
H -1.780 1.090 3.130
H 0.512 -3.078 -0.702
H -0.558 -0.944 2.484
N -1.177 3.574 2.403
H 2.717 -1.100 1.240
H 2.272 1.418 0.325
H -1.717 3.505 3.249
C 1.676 -1.156 0.924
C -2.260 -0.357 -2.196
H -3.008 -0.055 -1.464
H 1.220 -2.034 1.385
C 0.602 -2.084 -1.153
H -0.156 0.125 -2.578
C 0.937 0.088 1.346
C -0.840 0.037 -1.731
O 3.679 -0.276 -0.788
SMILES: Nc1ccc(CN(C=O)CC2CCC2)cc1

25
C9H12N2O2
N -3.175 -0.288 2.495
H -0.667 -0.475 -1.553
H 1.347 -0.130 -3.471
C -1.324 -1.435 1.428
C 2.025 1.677 -1.777
C -0.062 0.996 0.984
C -1.953 -0.256 1.825
H -3.729 -1.108 2.316
H 2.336 -1.122 -0.184
H 0.397 -2.320 0.516
C -0.076 -1.392 0.815
H -1.808 -2.387 1.606
O 2.435 2.488 -0.972
C -1.302 0.962 1.597
O -0.358 -0.236 -2.433
H 0.426 1.945 0.803
C 1.038 -0.420 -2.470
H -3.720 0.553 2.411
N 1.765 0.368 -1.510
C 0.572 -0.183 0.581
H 1.301 -1.467 -2.305
H 1.837 1.931 -2.830
C 1.891 -0.127 -0.144
H -1.775 1.884 1.910
H 2.582 0.542 0.363
SMILES: Nc1ccc(CN(C=O)CO)cc1

20
C6H9NO4
O -2.391 1.910 -0.560
H 2.123 -0.283 -1.790
C -1.510 0.080 0.722
H -1.554 -0.927 0.305
H -3.623 0.537 0.245
O 0.072 -2.228 -0.773
H -1.713 0.017 1.792
O 2.254 -2.604 -0.444
H 0.775 1.591 -1.048
C 1.609 -0.369 -0.829
C 1.197 -1.806 -0.678
N -0.198 0.644 0.534
C 0.261 1.518 1.468
H -0.320 0.306 -1.505
C -2.597 0.914 0.087
H 1.201 2.003 1.165
C 0.433 0.593 -0.776
O -0.275 1.744 2.534
H 2.345 -0.135 -0.061
H 1.912 -3.505 -0.389
SMILES: O=CCN(C=O)CCC(=O)O